One bond to hydrogen stretched or pressed, computed positions (Å) and forces (kcal/mol/Å, ±0.2). Atoms in the order of the SMILES, hydrogens last

molecule	bond	relaxed length (Å)	length (Å)	force on H, away from its neighbour (kcal/mol/Å)	energy above the relaxed shape (kcal/mol)
CC(=O)OC[C@@H](O)[C@@H](O)c1ccc(C#N)cc1	C5–H22	1.086	0.956	149.3	8.5

CC(=O)OC[C@@H](O)[C@@H](O)c1ccc(C#N)cc1:

atom x y z Fx Fy Fz
C1 -1.468 2.227 -0.529 0.0 -0.6 -0.1
C2 -1.791 0.768 -0.485 0.1 0.8 1.1
O3 -1.929 0.058 -1.454 0.0 -0.3 -0.5
O4 -1.889 0.330 0.778 0.6 2.0 -1.8
C5 -2.191 -1.061 0.960 85.0 4.4 -115.6
C6 -0.957 -1.913 1.233 1.5 0.5 -2.1
O7 -1.418 -3.233 1.445 -0.4 -0.1 0.5
C8 0.095 -1.933 0.118 0.6 -0.5 0.4
O9 -0.500 -2.378 -1.084 0.2 -0.2 0.3
C10 0.906 -0.659 -0.042 -0.1 0.0 0.8
C11 1.419 0.007 1.074 -0.4 -1.0 0.6
C12 2.190 1.149 0.931 0.2 0.8 0.8
C13 2.465 1.643 -0.346 0.0 0.0 -1.0
C14 3.245 2.836 -0.500 1.0 1.3 -0.3
N15 3.868 3.805 -0.624 -0.8 -1.3 0.2
C16 1.974 0.976 -1.469 0.1 0.6 0.6
C17 1.204 -0.168 -1.311 0.1 -0.1 -0.8
H18 -1.504 2.575 -1.555 -0.1 0.2 -0.2
H19 -2.162 2.786 0.093 -0.1 0.1 0.2
H20 -0.466 2.370 -0.126 0.2 -0.1 0.1
H21 -2.726 -1.439 0.091 1.7 0.0 -1.6
H22 -2.763 -1.107 1.724 -88.7 -6.5 119.9
H23 -0.497 -1.595 2.168 -0.3 -0.1 -0.1
H24 -1.561 -3.613 0.571 0.0 0.0 -0.2
H25 0.791 -2.728 0.400 -0.1 0.2 -0.1
H26 -1.087 -1.673 -1.398 -0.3 0.3 -0.2
H27 1.222 -0.363 2.071 0.1 0.3 -0.6
H28 2.578 1.663 1.799 -0.1 -0.3 -0.3
H29 2.196 1.356 -2.456 0.1 -0.1 0.0
H30 0.829 -0.684 -2.181 0.0 0.0 0.0